# Calculated bond strengths of N#Cc1ccc(CC(=O)SCF)cc1 (isolated molecules, 298.15 K, from a machine-learned potential, ±2 kJ/mol)

{"bond": "C-C", "radicals_formed": "[C]#N + O=C(Cc1cc[c]cc1)SCF", "bond_dissociation_enthalpy_kj_per_mol": 559}
{"bond": "C-C", "radicals_formed": "N#Cc1cc[c]cc1 + [CH2]C(=O)SCF", "bond_dissociation_enthalpy_kj_per_mol": 408}
{"bond": "C-C", "radicals_formed": "[CH2]c1ccc(C#N)cc1 + O=[C]SCF", "bond_dissociation_enthalpy_kj_per_mol": 287}
{"bond": "C-S", "radicals_formed": "N#Cc1ccc(C[C]=O)cc1 + FC[S]", "bond_dissociation_enthalpy_kj_per_mol": 309}
{"bond": "C-S", "radicals_formed": "N#Cc1ccc(CC(=O)[S])cc1 + [CH2]F", "bond_dissociation_enthalpy_kj_per_mol": 323}
{"bond": "C-F", "radicals_formed": "[CH2]SC(=O)Cc1ccc(C#N)cc1 + fluorine atom ([F])", "bond_dissociation_enthalpy_kj_per_mol": 435}
{"bond": "C-H", "radicals_formed": "N#Cc1[c]cc(CC(=O)SCF)cc1 + hydrogen atom ([H])", "bond_dissociation_enthalpy_kj_per_mol": 480}
{"bond": "C-H", "radicals_formed": "N#Cc1c[c]c(CC(=O)SCF)cc1 + hydrogen atom ([H])", "bond_dissociation_enthalpy_kj_per_mol": 475}
{"bond": "C-H", "radicals_formed": "N#Cc1ccc([CH]C(=O)SCF)cc1 + hydrogen atom ([H])", "bond_dissociation_enthalpy_kj_per_mol": 350}
{"bond": "C-H", "radicals_formed": "N#Cc1ccc(CC(=O)S[CH]F)cc1 + hydrogen atom ([H])", "bond_dissociation_enthalpy_kj_per_mol": 414}